Calculated forces (eV/Å, ±0.009) and positions (Å), a distorted molecule. Atoms in the order of the SMILES, hydrogens last

**COO/C=C\CCl**

Energy above the relaxed shape: 0.599 eV

| atom | Fx (eV/Å) | Fy (eV/Å) | Fz (eV/Å) | x (Å) | y (Å) | z (Å) |
| --- | --- | --- | --- | --- | --- | --- |
| C1 | -5.130 | -5.528 | -6.687 | 0.341 | 1.165 | 2.130 |
| O2 | 0.642 | 0.452 | 0.684 | 1.237 | 0.080 | 1.757 |
| O3 | -0.285 | 0.505 | 0.305 | 0.604 | -0.794 | 0.780 |
| C4 | 0.024 | 0.081 | 0.001 | 1.036 | -0.387 | -0.452 |
| C5 | 0.008 | 0.002 | 0.002 | 0.239 | -0.465 | -1.517 |
| C6 | -0.020 | -0.028 | -0.034 | -1.184 | -0.882 | -1.451 |
| Cl7 | -0.009 | 0.004 | 0.001 | -2.241 | 0.435 | -2.069 |
| H8 | 0.557 | -0.029 | 1.435 | 0.034 | 1.657 | 1.147 |
| H9 | 1.222 | 0.964 | 0.115 | -0.618 | 0.654 | 2.478 |
| H10 | 2.994 | 3.575 | 4.144 | 0.774 | 1.732 | 2.768 |
| H11 | -0.016 | -0.012 | 0.005 | 2.067 | -0.065 | -0.486 |
| H12 | 0.001 | -0.010 | 0.001 | 0.657 | -0.220 | -2.482 |
| H13 | 0.005 | 0.023 | 0.020 | -1.390 | -1.744 | -2.081 |
| H14 | 0.009 | 0.001 | 0.008 | -1.498 | -1.090 | -0.435 |